**Calculated conformers (isolated molecules, atoms numbered as in the SMILES, hydrogens last, ±0.004 eV)**

**NN[C@H]1C[C@@H](C(=O)Nc2ccccc2Cl)CC1(F)F**

conformer	shape	ΔE (eV)
1	H20-N1-N2-C3 -83°; N1-N2-C3-C4 178°; C4-C5-C6-O7 78°; C5-C6-N8-C9 176°; C6-N8-C9-C10 -6°; hydrogen bond N2-H···O7 2.22 Å	0.000
2	H20-N1-N2-C3 116°; N1-N2-C3-C4 68°; C4-C5-C6-O7 -14°; C5-C6-N8-C9 -180°; C6-N8-C9-C10 0°	0.033
3	H20-N1-N2-C3 -38°; N1-N2-C3-C4 -66°; C4-C5-C6-O7 58°; C5-C6-N8-C9 -180°; C6-N8-C9-C10 -4°	0.049
4	H20-N1-N2-C3 -154°; N1-N2-C3-C4 -46°; C4-C5-C6-O7 -14°; C5-C6-N8-C9 179°; C6-N8-C9-C10 -7°	0.074
5	H20-N1-N2-C3 -152°; N1-N2-C3-C4 77°; C4-C5-C6-O7 116°; C5-C6-N8-C9 177°; C6-N8-C9-C10 7°	0.124

**CP(C)[C@H]1CCSC[C@H]1S(C)(=O)=O**

conformer	shape	ΔE (eV)
1	C1-P2-C4-C5 49°; C8-C9-S10-C11 -74°; P2 on C4 axial; S10 on C9 equatorial	0.000
2	C1-P2-C4-C5 69°; C8-C9-S10-C11 89°; P2 on C4 equatorial; S10 on C9 axial	0.011
3	C1-P2-C4-C5 44°; C8-C9-S10-C11 -179°; P2 on C4 axial; S10 on C9 equatorial	0.064
4	C1-P2-C4-C5 154°; C8-C9-S10-C11 -71°; P2 on C4 axial; S10 on C9 equatorial	0.110
5	C1-P2-C4-C5 -37°; C8-C9-S10-C11 -37°; P2 on C4 equatorial; S10 on C9 axial	0.145

**CP(C)[C@H]1CCSC[C@@H]1S(C)(=O)=O**

conformer	shape	ΔE (eV)
1	C1-P2-C4-C5 66°; C8-C9-S10-C11 -76°; P2 on C4 axial; S10 on C9 axial	0.000
2	C1-P2-C4-C5 163°; C8-C9-S10-C11 33°; P2 on C4 axial; S10 on C9 axial	0.071
3	C1-P2-C4-C5 160°; C8-C9-S10-C11 -76°	0.075
4	C1-P2-C4-C5 65°; C8-C9-S10-C11 59°	0.076
5	C1-P2-C4-C5 164°; C8-C9-S10-C11 168°	0.123